## Calculated conformers (gas phase, atoms numbered as in the SMILES, hydrogens last, from a machine-learned potential, ±0.4 kJ/mol)

### C#C/C=C\C=C\CC

conformer: shape | energy above the lowest (kJ/mol)
1: C3-C4-C5-C6 -180°; C5-C6-C7-C8 0° | 0.0
2: C3-C4-C5-C6 -179°; C5-C6-C7-C8 -118° | 0.0
3: C3-C4-C5-C6 -19°; C5-C6-C7-C8 -120° | 15.0
4: C3-C4-C5-C6 18°; C5-C6-C7-C8 -118° | 15.1

### C#C/C=C\C=C/COC

1: C3-C4-C5-C6 -179°; C5-C6-C7-O8 -122°; C6-C7-O8-C9 72° | 0.0
2: C3-C4-C5-C6 -178°; C5-C6-C7-O8 -136°; C6-C7-O8-C9 -176° | 1.2
3: C3-C4-C5-C6 -180°; C5-C6-C7-O8 34°; C6-C7-O8-C9 68° | 2.6
4: C3-C4-C5-C6 180°; C5-C6-C7-O8 0°; C6-C7-O8-C9 -180° | 3.3

### C#C/C=C/C=C/S(C)(=O)=O

1: C3-C4-C5-C6 180°; C5-C6-S7-C8 -112° | 0.0
2: C3-C4-C5-C6 29°; C5-C6-S7-C8 -114° | 12.5

### C#C/C=C\C=C/S(C)(=O)=O

1: C3-C4-C5-C6 -178°; C5-C6-S7-C8 100° | 0.0
2: C3-C4-C5-C6 -180°; C5-C6-S7-C8 180° | 7.5

### C#C/C=C\C=C\S(C)(=O)=O

1: C3-C4-C5-C6 -180°; C5-C6-S7-C8 -112° | 0.0
2: C3-C4-C5-C6 -13°; C5-C6-S7-C8 -114° | 10.6
3: C3-C4-C5-C6 5°; C5-C6-S7-C8 -112° | 10.8

### C#C/C=C/C=C\c1ccc(C#N)cc1

1: C3-C4-C5-C6 -175°; C5-C6-C7-C8 -142° | 0.0
2: C3-C4-C5-C6 39°; C5-C6-C7-C8 -139° | 16.8